Calculated positions (Å), relaxed molecules. Atoms in no particular order

atom x y z
H1 0.873 -1.624 -0.372
H2 -1.267 1.345 0.356
H3 -0.974 -2.239 -1.338
C4 1.275 0.351 0.428
H5 -2.348 -1.302 -1.311
H6 2.315 0.065 0.510
N7 -0.856 -0.510 -0.321
H8 1.749 2.222 1.234
N9 -1.548 -1.613 -0.783
C10 0.405 -0.669 -0.122
C11 0.959 1.593 0.847
S12 -0.584 2.383 0.870

Bonds of each atom but hydrogen, with their lengths:
C4: H6 1.082, C10 1.449, C11 1.348
N7: N9 1.382, C10 1.286
N9: H3 1.015, H5 1.008, N7 1.382
C10: H1 1.092, C4 1.449, N7 1.286
C11: C4 1.348, H8 1.081, S12 1.734
S12: H2 1.345, C11 1.734

Double bonds: C4=C11, N7=C10

SMILES: N/N=C/C=C\S

Atoms in the order of the SMILES: N9, N7, C10, C4, C11, S12

---

atom x y z
C1 0.351 0.445 0.809
H2 0.738 1.204 2.758
C3 1.669 2.480 1.257
C4 -0.364 -1.726 -1.373
H5 0.504 0.589 -0.254
C6 -1.349 -1.362 -0.315
S7 -0.522 -0.990 1.268
F8 2.923 2.417 1.732
H9 0.241 -2.603 -1.176
H10 -1.939 -0.498 -0.615
F11 1.754 2.591 -0.071
S12 -2.439 -2.783 -0.031
C13 -0.201 -1.013 -2.486
C14 0.863 1.306 1.689
F15 1.145 3.625 1.719
H16 -3.102 -2.247 1.002
H17 0.533 -1.295 -3.227
H18 -0.803 -0.136 -2.686

Bonds of each atom but hydrogen, with their lengths:
C1: H5 1.084, S7 1.741, C14 1.333
C3: F8 1.342, F11 1.335, C14 1.488, F15 1.341
C4: C6 1.491, H9 1.083, C13 1.332
C6: C4 1.491, S7 1.824, H10 1.088, S12 1.813
S7: C1 1.741, C6 1.824
F8: C3 1.342
F11: C3 1.335
S12: C6 1.813, H16 1.339
C13: C4 1.332, H17 1.080, H18 1.082
C14: C1 1.333, H2 1.081, C3 1.488
F15: C3 1.341

Double bonds: C1=C14, C4=C13

SMILES: C=C[C@@H](S)S/C=C/C(F)(F)F

Atoms in the order of the SMILES: C13, C4, C6, S12, S7, C1, C14, C3, F15, F11, F8

---

atom x y z
C1 -1.683 -1.299 0.802
C2 1.112 0.374 -0.654
C3 -0.955 -0.370 0.550
H4 -2.339 -2.101 1.039
C5 -0.053 0.730 0.222
H6 1.720 1.256 -0.828
H7 1.704 -0.406 -0.176
H8 0.748 -0.030 -1.599
O9 -0.257 1.846 0.644

Bonds of each atom but hydrogen, with their lengths:
C1: C3 1.207, H4 1.063
C2: C5 1.500, H6 1.085, H7 1.090, H8 1.090
C3: C1 1.207, C5 1.460
C5: C2 1.500, C3 1.460, O9 1.210
O9: C5 1.210

Double bond: C5=O9
Triple bond: C1#C3

SMILES: C#CC(C)=O

Atoms in the order of the SMILES: C1, C3, C5, C2, O9

---

atom x y z
H1 1.434 -1.681 3.875
C2 2.489 -1.868 3.688
H3 2.934 0.739 2.386
H4 -3.923 0.880 -1.711
N5 -2.905 -0.705 -3.583
C6 1.274 0.391 1.083
H7 2.748 -2.895 3.937
O8 1.764 -2.455 1.216
C9 -0.075 0.677 -1.646
H10 1.372 2.489 1.628
H11 -2.636 2.213 -0.075
H12 -0.262 -0.660 -3.308
C13 2.308 0.033 1.850
C14 -2.843 0.815 -1.691
C15 -2.125 1.562 -0.770
C16 -2.185 -0.007 -2.609
S17 2.795 -1.669 1.926
C18 -0.791 -0.052 -2.585
H19 0.721 -0.383 0.564
H20 -2.437 -1.526 -3.929
H21 1.006 0.640 -1.653
H22 -3.853 -0.915 -3.317
N23 -0.057 2.282 0.227
C24 0.862 1.790 0.970
C25 -0.734 1.477 -0.714
H26 3.118 -1.177 4.245

Bonds of each atom but hydrogen, with their lengths:
C2: H1 1.088, H7 1.088, S17 1.799, H26 1.088
N5: C16 1.398, H20 1.006, H22 1.007
C6: C13 1.336, H19 1.084, C24 1.463
O8: S17 1.478
C9: C18 1.388, H21 1.082, C25 1.394
C13: H3 1.085, C6 1.336, S17 1.772
C14: H4 1.082, C15 1.386, C16 1.397
C15: H11 1.081, C14 1.386, C25 1.395
C16: N5 1.398, C14 1.397, C18 1.395
S17: C2 1.799, O8 1.478, C13 1.772
C18: C9 1.388, H12 1.083, C16 1.395
N23: C24 1.280, C25 1.411
C24: C6 1.463, H10 1.087, N23 1.280
C25: C9 1.394, C15 1.395, N23 1.411

Double bonds: C6=C13, O8=S17, N23=C24
Aromatic bonds: C9:C18, C9:C25, C14:C15, C14:C16, C15:C25, C16:C18

SMILES: C[S@@](=O)/C=C/C=N\c1ccc(N)cc1

Atoms in the order of the SMILES: C2, S17, O8, C13, C6, C24, N23, C25, C9, C18, C16, N5, C14, C15

---

atom x y z
C1 1.938 -0.959 0.981
C2 0.360 1.078 -0.079
C3 2.301 0.368 1.108
H4 -1.508 -1.673 -0.807
C5 1.534 1.397 0.588
C6 -1.319 -0.609 -0.920
H7 2.567 -1.731 1.397
H8 0.460 -2.292 0.195
C9 0.757 -1.258 0.308
H10 -2.392 1.254 -0.696
Br11 -1.083 -0.401 -2.871
H12 -2.685 0.063 0.578
H13 -0.237 1.873 -0.503
H14 -3.417 -0.142 -1.025
H15 1.861 2.418 0.705
F16 3.437 0.670 1.754
C17 -2.530 0.194 -0.494
C18 -0.044 -0.251 -0.222

Bonds of each atom but hydrogen, with their lengths:
C1: C3 1.382, H7 1.079, C9 1.392
C2: C5 1.387, H13 1.081, C18 1.396
C3: C1 1.382, C5 1.385, F16 1.341
C5: C2 1.387, C3 1.385, H15 1.078
C6: H4 1.087, Br11 1.976, C17 1.514, C18 1.497
C9: C1 1.392, H8 1.082, C18 1.392
Br11: C6 1.976
F16: C3 1.341
C17: C6 1.514, H10 1.088, H12 1.091, H14 1.087
C18: C2 1.396, C6 1.497, C9 1.392

Aromatic bonds: C1:C3, C1:C9, C2:C5, C2:C18, C3:C5, C9:C18

SMILES: C[C@@H](Br)c1ccc(F)cc1

Atoms in the order of the SMILES: C17, C6, Br11, C18, C9, C1, C3, F16, C5, C2

---

atom x y z
H1 -3.134 0.724 -1.263
H2 -1.766 1.349 0.690
H3 -2.807 -1.018 -3.536
H4 -2.989 -2.656 -2.914
H5 4.621 0.762 -0.164
H6 -0.526 0.194 2.795
H7 0.120 -2.484 0.589
C8 -1.656 0.370 0.241
H9 4.760 2.475 -0.238
C10 -0.730 -0.526 0.781
O11 2.714 3.046 0.837
H12 -1.239 -3.104 -1.369
C13 -1.359 -2.125 -0.922
H14 2.624 -0.273 0.921
C15 3.096 1.803 0.684
H16 -4.164 -1.411 -2.490
H17 1.782 2.973 1.254
C18 2.291 0.742 1.061
C19 -2.283 -1.237 -1.463
H20 0.701 -0.986 2.302
C21 -2.419 0.016 -0.861
N22 4.333 1.662 0.165
C23 1.019 1.022 1.616
O24 0.597 2.191 1.789
C25 -0.590 -1.774 0.185
C26 0.109 -0.132 1.972
C27 -3.106 -1.603 -2.666

Bonds of each atom but hydrogen, with their lengths:
C8: H2 1.083, C10 1.397, C21 1.386
C10: C8 1.397, C25 1.390, C26 1.509
O11: C15 1.309, H17 1.024
C13: H12 1.083, C19 1.391, C25 1.393
C15: O11 1.309, C18 1.384, N22 1.349
C18: H14 1.077, C15 1.384, C23 1.416
C19: C13 1.391, C21 1.397, C27 1.503
C21: H1 1.084, C8 1.386, C19 1.397
N22: H5 1.001, H9 1.003, C15 1.349
C23: C18 1.416, O24 1.255, C26 1.512
O24: C23 1.255
C25: H7 1.082, C10 1.390, C13 1.393
C26: H6 1.089, C10 1.509, H20 1.090, C23 1.512
C27: H3 1.090, H4 1.088, H16 1.090, C19 1.503

Double bonds: C15=C18, C23=O24
Aromatic bonds: C8:C10, C8:C21, C10:C25, C13:C19, C13:C25, C19:C21

SMILES: Cc1ccc(CC(=O)/C=C(/N)O)cc1

Atoms in the order of the SMILES: C27, C19, C13, C25, C10, C26, C23, O24, C18, C15, N22, O11, C8, C21